## Vibrations (computed, isolated molecules, harmonic)

### CC(=O)[C@H]1CC[C@H]2N[C@](CCO)([N+](=O)[O-])CC[C@@H]2C1, C13H22N2O4

Vibrational wavenumbers, cm⁻¹: 40, 44, 55, 60, 70, 93, 132, 165, 177, 189, 218, 225, 273, 291, 321, 338, 347, 363, 374, 388, 402, 444, 460, 482, 502, 530, 551, 560, 572, 631, 650, 687, 695, 768, 791, 822, 840, 855, 861, 889, 909, 921, 935, 949, 976, 992, 1004, 1014, 1026, 1060, 1073, 1106, 1116, 1122, 1126, 1135, 1153, 1166, 1195, 1199, 1211, 1218, 1235, 1249, 1255, 1288, 1311, 1329, 1338, 1342, 1360, 1369, 1371, 1380, 1385, 1389, 1394, 1396, 1400, 1402, 1418, 1421, 1464, 1471, 1477, 1481, 1483, 1487, 1498, 1503, 1507, 1524, 1529, 1599, 1766, 2954, 2989, 3008, 3012, 3027, 3032, 3038, 3040, 3041, 3042, 3066, 3079, 3083, 3093, 3095, 3097, 3110, 3113, 3134, 3162, 3512, 3713
Zero-point energy: 933 kJ/mol
Entropy at 298.15 K (vibrations below 60 cm^-1 counted as 60): 571.7 J/(mol K)
Rotational constants (GHz): 0.623, 0.241, 0.220

### CC(=O)[C@H]1CC[C@H]2N[C@@](CCO)([N+](=O)[O-])CC[C@H]2C1, C13H22N2O4

Vibrational wavenumbers, cm⁻¹: 22, 29, 44, 56, 77, 85, 106, 120, 155, 169, 180, 200, 253, 268, 274, 306, 328, 347, 354, 365, 372, 393, 430, 462, 483, 510, 540, 573, 592, 601, 608, 613, 693, 722, 801, 813, 840, 850, 879, 883, 907, 928, 939, 948, 969, 986, 996, 1031, 1038, 1047, 1074, 1087, 1099, 1102, 1113, 1141, 1150, 1165, 1190, 1200, 1214, 1233, 1240, 1260, 1276, 1292, 1294, 1307, 1335, 1339, 1346, 1359, 1365, 1369, 1377, 1388, 1390, 1395, 1399, 1410, 1412, 1423, 1460, 1465, 1473, 1481, 1486, 1489, 1489, 1500, 1507, 1530, 1547, 1598, 1769, 2935, 2991, 3019, 3024, 3026, 3032, 3038, 3044, 3051, 3055, 3056, 3066, 3072, 3085, 3092, 3107, 3113, 3116, 3129, 3162, 3588, 3857
Zero-point energy: 929 kJ/mol
Entropy at 298.15 K (vibrations below 60 cm^-1 counted as 60): 587.6 J/(mol K)
Rotational constants (GHz): 0.625, 0.245, 0.235